Distorted molecules: calculated positions (Å), displacements from the relaxed shape (Å), forces (eV/Å, ±0.009) and work on the way back, half of force times distance (eV); atoms in the order of the SMILES, hydrogens last

C#CC/C=C/C(=O)CCl:

Positions:
C1 -1.050 2.938 -0.896
C2 -1.101 2.285 0.105
C3 -1.141 1.371 1.394
C4 -0.362 0.155 1.148
C5 0.173 -0.256 0.151
C6 0.877 -1.654 0.136
O7 0.954 -2.367 1.172
C8 1.454 -2.221 -1.108
Cl9 0.276 -2.039 -2.528
H10 -0.957 3.498 -1.776
H11 -0.790 2.015 2.144
H12 -2.160 1.286 1.529
H13 -0.393 -0.483 2.139
H14 0.156 0.275 -0.764
H15 2.299 -1.445 -1.502
H16 1.843 -3.189 -1.059

Displacements:
C1 0.015 0.023 0.004
C2 0.003 0.037 0.003
C3 0.003 -0.057 0.085
C4 0.071 0.042 -0.044
C5 -0.001 0.089 0.055
C6 0.030 0.009 0.023
O7 0.021 -0.008 0.070
C8 -0.039 -0.099 0.074
Cl9 -0.049 0.037 -0.001
H10 0.083 -0.013 0.002
H11 -0.076 0.027 0.002
H12 0.025 0.046 -0.055
H13 0.036 0.027 0.060
H14 -0.027 0.044 0.056
H15 -0.015 0.015 -0.055
H16 -0.002 -0.049 0.008

Forces:
C1 0.091 0.126 -0.242
C2 -0.013 -1.620 2.428
C3 1.181 3.019 -4.682
C4 -4.895 1.173 11.601
C5 5.387 -5.320 -8.009
C6 -0.923 -1.064 3.200
O7 -0.176 2.046 -2.432
C8 1.147 4.470 -2.810
Cl9 0.411 -0.451 0.877
H10 -0.033 0.359 -0.492
H11 0.814 0.409 1.374
H12 -2.133 -1.057 0.664
H13 0.470 0.822 -2.094
H14 0.104 0.418 -0.823
H15 -1.631 -1.960 1.199
H16 0.200 -1.370 0.243

Work:
C1 -0.002
C2 0.026
C3 0.283
C4 0.404
C5 0.460
C6 -0.018
O7 0.095
C8 0.348
Cl9 0.019
H10 0.004
H11 0.024
H12 0.069
H13 0.043
H14 0.015
H15 0.035
H16 -0.034

Sum of the work: 1.773 eV. Energy above the relaxed shape: 1.777 eV

[SiH3]/C=C\[C@H]1C[C@H]1C1CC1:

Positions:
Si1 -1.714 0.039 -3.210
C2 -0.126 0.770 -2.467
C3 0.521 0.282 -1.370
C4 0.038 -0.805 -0.585
C5 1.029 -1.748 0.116
C6 0.163 -0.818 0.945
C7 0.778 0.372 1.650
C8 0.624 0.433 3.142
C9 -0.208 1.383 2.279
H10 -2.154 0.921 -4.319
H11 -1.491 -1.288 -3.763
H12 -2.763 0.012 -2.220
H13 0.318 1.617 -2.967
H14 1.433 0.794 -1.066
H15 -0.865 -1.322 -0.936
H16 2.047 -1.454 0.034
H17 0.863 -2.785 0.141
H18 -0.644 -1.289 1.434
H19 1.658 0.784 1.226
H20 1.467 0.839 3.723
H21 0.122 -0.404 3.638
H22 -1.197 1.178 2.171
H23 0.118 2.421 2.291

Displacements:
Si1 -0.027 -0.029 -0.005
C2 -0.002 0.004 0.017
C3 0.035 -0.027 0.009
C4 0.011 0.023 -0.015
C5 -0.018 -0.040 -0.010
C6 -0.013 -0.008 0.004
C7 0.032 0.005 -0.003
C8 -0.005 -0.001 -0.008
C9 -0.028 0.019 -0.008
H10 -0.017 -0.012 -0.007
H11 -0.008 0.012 -0.033
H12 0.001 0.014 -0.026
H13 -0.017 0.004 0.016
H14 0.038 -0.002 -0.027
H15 -0.010 0.015 0.001
H16 -0.035 -0.035 0.018
H17 -0.005 -0.012 0.003
H18 -0.004 0.000 -0.037
H19 -0.003 0.019 -0.010
H20 0.013 -0.010 0.013
H21 0.013 -0.029 -0.003
H22 0.043 0.005 -0.029
H23 0.020 0.016 0.027

Forces:
Si1 1.012 0.973 -0.113
C2 -0.140 -0.798 0.434
C3 -0.287 1.648 -1.632
C4 -0.572 -2.088 1.256
C5 -0.634 1.745 0.310
C6 1.585 0.723 -1.121
C7 -1.904 -0.460 0.560
C8 0.260 0.127 0.276
C9 3.924 -0.113 0.405
H10 0.041 -0.063 0.079
H11 0.025 -0.430 -0.061
H12 -0.512 -0.151 0.442
H13 0.116 0.137 -0.097
H14 -0.074 -0.206 0.108
H15 0.402 0.387 0.000
H16 0.674 0.110 -0.076
H17 -0.344 -1.034 -0.082
H18 -0.818 -0.272 0.591
H19 0.661 0.197 -0.280
H20 -0.613 -0.104 -0.349
H21 0.147 0.368 -0.297
H22 -2.629 -0.409 -0.274
H23 -0.318 -0.285 -0.079

Work:
Si1 0.027
C2 -0.002
C3 0.035
C4 0.037
C5 0.031
C6 0.015
C7 0.032
C8 0.002
C9 0.058
H10 0.000
H11 0.002
H12 0.007
H13 0.001
H14 0.003
H15 -0.001
H16 0.014
H17 -0.007
H18 0.009
H19 -0.002
H20 0.006
H21 0.004
H22 0.054
H23 0.007

Sum of the work: 0.331 eV. Energy above the relaxed shape: 0.324 eV